Calculated bond strengths (gas phase, 298.15 K, ±0.5 kcal/mol)

NC(=O)C1CC(=O)N(Cl)C1:

bond: radicals formed | bond dissociation enthalpy (kcal/mol)
C-N: [NH2] (amino radical) + O=[C]C1CC(=O)N(Cl)C1 | 100.4
C-C: N[C]=O + O=C1C[CH]CN1Cl | 85.1
Cl-N: NC(=O)C1C[N]C(=O)C1 + [Cl] (chlorine atom) | 62.9
N-H: [NH]C(=O)C1CC(=O)N(Cl)C1 + [H] (hydrogen atom) | 112.7
C-H: NC(=O)[C]1CC(=O)N(Cl)C1 + [H] (hydrogen atom) | 92.1
C-H: NC(=O)C1[CH]C(=O)N(Cl)C1 + [H] (hydrogen atom) | 95.3
C-H: NC(=O)C1[CH]N(Cl)C(=O)C1 + [H] (hydrogen atom) | 95.2

NC(=O)C1CC(=O)N(S)C1:

C-N: [NH2] (amino radical) + O=[C]C1CC(=O)N(S)C1 | 100.4
C-C: N[C]=O + O=C1C[CH]CN1S | 84.9
N-S: NC(=O)C1C[N]C(=O)C1 + [SH] (sulfanyl radical) | 70.5
N-H: [NH]C(=O)C1CC(=O)N(S)C1 + [H] (hydrogen atom) | 112.7
C-H: NC(=O)[C]1CC(=O)N(S)C1 + [H] (hydrogen atom) | 91.7
C-H: NC(=O)C1[CH]C(=O)N(S)C1 + [H] (hydrogen atom) | 96.2
S-H: NC(=O)C1CC(=O)N([S])C1 + [H] (hydrogen atom) | 74.9
C-H: NC(=O)C1[CH]N(S)C(=O)C1 + [H] (hydrogen atom) | 94.4

NC(=O)C1CC(=O)N(c2ccccc2)C1:

C-N: [NH2] (amino radical) + O=[C]C1CC(=O)N(c2ccccc2)C1 | 100.2
C-C: N[C]=O + O=C1C[CH]CN1c1ccccc1 | 84.9
C-N: NC(=O)C1C[N]C(=O)C1 + [c]1ccccc1 (phenyl radical) | 108.2
N-H: [NH]C(=O)C1CC(=O)N(c2ccccc2)C1 + [H] (hydrogen atom) | 112.8
C-H: NC(=O)[C]1CC(=O)N(c2ccccc2)C1 + [H] (hydrogen atom) | 91.2
C-H: NC(=O)C1[CH]C(=O)N(c2ccccc2)C1 + [H] (hydrogen atom) | 95.2
C-H: NC(=O)C1CC(=O)N(c2[c]cccc2)C1 + [H] (hydrogen atom) | 112.2
C-H: NC(=O)C1CC(=O)N(c2c[c]ccc2)C1 + [H] (hydrogen atom) | 112.7
C-H: NC(=O)C1CC(=O)N(c2cc[c]cc2)C1 + [H] (hydrogen atom) | 113.4
C-H: NC(=O)C1[CH]N(c2ccccc2)C(=O)C1 + [H] (hydrogen atom) | 93.5

NC(=O)N1CC(C(F)(F)F)CC1=O:

C-N: [NH2] (amino radical) + O=[C]N1CC(C(F)(F)F)CC1=O | 106.1
C-N: N[C]=O + O=C1CC(C(F)(F)F)C[N]1 | 103.4
C-C: NC(=O)N1C[CH]CC1=O + F[C](F)F | 97.1
C-F: NC(=O)N1CC([C](F)F)CC1=O + [F] (fluorine atom) | 127.4
N-H: [NH]C(=O)N1CC(C(F)(F)F)CC1=O + [H] (hydrogen atom) | 116.2
C-H: NC(=O)N1[CH]C(C(F)(F)F)CC1=O + [H] (hydrogen atom) | 95.2
C-H: NC(=O)N1C[C](C(F)(F)F)CC1=O + [H] (hydrogen atom) | 99.3
C-H: NC(=O)N1CC(C(F)(F)F)[CH]C1=O + [H] (hydrogen atom) | 95.8

NC(=O)N1CC(C2CC2)CC1=O:

C-N: [NH2] (amino radical) + O=[C]N1CC(C2CC2)CC1=O | 105.3
C-N: N[C]=O + O=C1CC(C2CC2)C[N]1 | 103.9
C-C: NC(=O)N1C[CH]CC1=O + [CH]1CC1 | 97.2
N-H: [NH]C(=O)N1CC(C2CC2)CC1=O + [H] (hydrogen atom) | 115.5
C-H: NC(=O)N1[CH]C(C2CC2)CC1=O + [H] (hydrogen atom) | 95.5
C-H: NC(=O)N1C[C](C2CC2)CC1=O + [H] (hydrogen atom) | 94.9
C-H: NC(=O)N1CC([C]2CC2)CC1=O + [H] (hydrogen atom) | 106.9
C-H: NC(=O)N1CC(C2[CH]C2)CC1=O + [H] (hydrogen atom) | 109.1
C-H: NC(=O)N1CC(C2CC2)[CH]C1=O + [H] (hydrogen atom) | 94.8

NC(=O)N1CC(C=O)CC1=O:

C-N: [NH2] (amino radical) + O=[C]N1CC(C=O)CC1=O | 106.3
C-N: N[C]=O + O=CC1C[N]C(=O)C1 | 103.9
C-C: NC(=O)N1C[CH]CC1=O + [CH]=O (formyl radical) | 80.2
N-H: [NH]C(=O)N1CC(C=O)CC1=O + [H] (hydrogen atom) | 116.7
C-H: NC(=O)N1[CH]C(C=O)CC1=O + [H] (hydrogen atom) | 94.3
C-H: NC(=O)N1C[C](C=O)CC1=O + [H] (hydrogen atom) | 88.1
C-H: NC(=O)N1CC([C]=O)CC1=O + [H] (hydrogen atom) | 90.4
C-H: NC(=O)N1CC(C=O)[CH]C1=O + [H] (hydrogen atom) | 95.4

NC(=O)N1CC(Cl)CC1=O:

C-N: [NH2] (amino radical) + O=[C]N1CC(Cl)CC1=O | 106.0
C-N: N[C]=O + O=C1CC(Cl)C[N]1 | 103.7
C-Cl: NC(=O)N1C[CH]CC1=O + [Cl] (chlorine atom) | 81.8
N-H: [NH]C(=O)N1CC(Cl)CC1=O + [H] (hydrogen atom) | 116.2
C-H: NC(=O)N1[CH]C(Cl)CC1=O + [H] (hydrogen atom) | 93.4
C-H: NC(=O)N1C[C](Cl)CC1=O + [H] (hydrogen atom) | 96.4
C-H: NC(=O)N1CC(Cl)[CH]C1=O + [H] (hydrogen atom) | 95.5

NC(=O)N1CC(F)CC1=O:

C-N: [NH2] (amino radical) + O=[C]N1CC(F)CC1=O | 106.0
C-N: N[C]=O + O=C1CC(F)C[N]1 | 103.9
C-F: NC(=O)N1C[CH]CC1=O + [F] (fluorine atom) | 111.9
N-H: [NH]C(=O)N1CC(F)CC1=O + [H] (hydrogen atom) | 116.2
C-H: NC(=O)N1[CH]C(F)CC1=O + [H] (hydrogen atom) | 95.1
C-H: NC(=O)N1C[C](F)CC1=O + [H] (hydrogen atom) | 100.6
C-H: NC(=O)N1CC(F)[CH]C1=O + [H] (hydrogen atom) | 97.7